Bond strengths, calculated (gas phase, 298.15 K, machine-learned potential, ±0.5 kcal/mol):

**COC(=O)c1c[nH]c2cc(C=O)ccc12**

bond: radicals formed, bond dissociation enthalpy (kcal/mol)
C-O: [CH3] (methyl radical) + [O]C(=O)c1c[nH]c2cc(C=O)ccc12, 88.1
C-O: C[O] (methoxy radical) + O=[C]c1c[nH]c2cc(C=O)ccc12, 100.0
C-C: CO[C]=O + O=Cc1ccc2[c]c[nH]c2c1, 117.2
C-C: COC(=O)c1c[nH]c2c[c]ccc12 + [CH]=O (formyl radical), 100.6
C-H: [CH2]OC(=O)c1c[nH]c2cc(C=O)ccc12 + [H] (hydrogen atom), 99.1
C-H: COC(=O)c1[c][nH]c2cc(C=O)ccc12 + [H] (hydrogen atom), 120.3
N-H: COC(=O)C1=C[N]c2cc(C=O)ccc21 + [H] (hydrogen atom), 95.7
C-H: COC(=O)c1c[nH]c2[c]c(C=O)ccc12 + [H] (hydrogen atom), 114.9
C-H: COC(=O)c1c[nH]c2cc([C]=O)ccc12 + [H] (hydrogen atom), 91.0
C-H: COC(=O)c1c[nH]c2cc(C=O)[c]cc12 + [H] (hydrogen atom), 113.7
C-H: COC(=O)c1c[nH]c2cc(C=O)c[c]c12 + [H] (hydrogen atom), 114.8

**C#CC1CCC1=O**

C-C: [C]#C + O=C1[CH]CC1, 117.2
C-H: [C]#CC1CCC1=O + [H] (hydrogen atom), 133.3
C-H: C#C[C]1CCC1=O + [H] (hydrogen atom), 83.1
C-H: C#CC1[CH]CC1=O + [H] (hydrogen atom), 102.2
C-H: C#CC1C[CH]C1=O + [H] (hydrogen atom), 93.6

**O=CN1CCOC([N+](=O)[O-])C1**

C-N: [CH]=O (formyl radical) + O=[N+]([O-])C1C[N]CCO1, 92.9
C-H: O=[C]N1CCOC([N+](=O)[O-])C1 + [H] (hydrogen atom), 94.4
C-H: O=CN1[CH]COC([N+](=O)[O-])C1 + [H] (hydrogen atom), 94.8
C-H: O=CN1C[CH]OC([N+](=O)[O-])C1 + [H] (hydrogen atom), 98.4
C-H: O=CN1CCO[C]([N+](=O)[O-])C1 + [H] (hydrogen atom), 92.9
C-H: O=CN1[CH]C([N+](=O)[O-])OCC1 + [H] (hydrogen atom), 92.2
C-N: O=CN1C[CH]OCC1 + O=[N+][O-], 58.2